Calculated proton affinities of COC(=O)c1cocn1 (gas phase, 298.15 K, ±0.02 eV)

{"ion_formed": "COC(=O)c1coc[nH+]1", "atom": "N", "proton_affinity_ev": 9.119}
{"ion_formed": "COC(=[OH+])c1cocn1", "atom": "O", "proton_affinity_ev": 8.860}
{"ion_formed": "C[OH+]C(=O)c1cocn1", "atom": "O", "proton_affinity_ev": 8.050}